## Vibrations of Nc1ccc([C@@H]2CO2)[nH]1, C6H8N2O (calculated, gas phase, harmonic)

Harmonic vibrations (cm^-1): 28, 68, 136, 148, 262, 366, 426, 457, 552, 629, 635, 686, 712, 774, 810, 835, 844, 887, 980, 1017, 1033, 1056, 1101, 1152, 1174, 1193, 1212, 1260, 1276, 1312, 1400, 1458, 1480, 1525, 1569, 1637, 1667, 3109, 3153, 3207, 3244, 3258, 3523, 3613, 3660
Zero-point energy: 86.5 kcal/mol
Entropy at 298.15 K (vibrations below 60 cm^-1 counted as 60): 382.6 J/(mol K)
Rotational constants (GHz): 3.887, 1.092, 0.907